Tautomers, computed (isolated molecules, 298.15 K, ±3 kJ/mol):

tautomer A,tautomer B,ΔH (A to B) (kJ/mol),ΔG (A to B) (kJ/mol)
CCc1ccc2[nH]c(SC)nc2c1,CCc1ccc2nc(SC)[nH]c2c1,-0.3,0.0
CCc1ccc2[nH]c([N+](=O)[O-])nc2c1,CCc1ccc2nc([N+](=O)[O-])[nH]c2c1,-1.0,-0.8
CC=C1Nc2ccc(Br)cc2N1,CCc1nc2ccc(Br)cc2[nH]1,-86.2,-82.7
CCc1nc2cc(Br)ccc2[nH]1,CCc1nc2ccc(Br)cc2[nH]1,-0.3,-0.3
CC=c1nc2c([nH]1)=CC(C(=O)OC)C=C2,CCc1nc2ccc(C(=O)OC)cc2[nH]1,-173.5,-168.9
CCC1=NC2=CC(C(=O)OC)C=CC2=N1,CCc1nc2ccc(C(=O)OC)cc2[nH]1,-151.7,-150.0
CCC1=Nc2cc(=C(O)OC)ccc2=N1,CCc1nc2ccc(C(=O)OC)cc2[nH]1,-177.2,-176.3
CC=c1nc2ccc(=C(O)OC)cc2[nH]1,CCc1nc2ccc(C(=O)OC)cc2[nH]1,-222.8,-219.1
CCc1nc2cc(C(C)(C)C)ccc2[nH]1,CCc1nc2ccc(C(C)(C)C)cc2[nH]1,-0.5,-0.3
CC=C1Nc2ccc(C(C)(C)C)cc2N1,CCc1nc2ccc(C(C)(C)C)cc2[nH]1,-87.4,-83.3
CC=C1Nc2ccc(C(C)C)cc2N1,CCc1nc2ccc(C(C)C)cc2[nH]1,-87.3,-83.6
CCc1nc2cc(C(C)C)ccc2[nH]1,CCc1nc2ccc(C(C)C)cc2[nH]1,-0.3,-0.1
CC=c1nc2ccc(=C(N)O)cc2[nH]1,CCc1nc2ccc(C(N)=O)cc2[nH]1,-196.0,-194.1
CCC1=Nc2cc(=C(N)O)ccc2=N1,CCc1nc2ccc(C(N)=O)cc2[nH]1,-145.0,-143.4
CCc1nc2ccc(C(=N)O)cc2[nH]1,CCc1nc2ccc(C(N)=O)cc2[nH]1,-48.8,-49.9
CC=C1Nc2ccc(C(=N)O)cc2N1,CCc1nc2ccc(C(N)=O)cc2[nH]1,-134.2,-130.3
CCc1nc2cc(C3CC3)ccc2[nH]1,CCc1nc2ccc(C3CC3)cc2[nH]1,-1.3,-0.4
CC=C1Nc2ccc(C3CC3)cc2N1,CCc1nc2ccc(C3CC3)cc2[nH]1,-86.7,-82.8
CC=C1Nc2ccc(CN)cc2N1,CCc1nc2ccc(CN)cc2[nH]1,-87.3,-83.4
CCc1nc2cc(CN)ccc2[nH]1,CCc1nc2ccc(CN)cc2[nH]1,-2.4,-1.7
CC=C1Nc2ccc(CO)cc2N1,CCc1nc2ccc(CO)cc2[nH]1,-85.3,-81.2
CCc1nc2cc(CO)ccc2[nH]1,CCc1nc2ccc(CO)cc2[nH]1,-0.6,-0.6
CCc1nc2cc(F)ccc2[nH]1,CCc1nc2ccc(F)cc2[nH]1,-0.4,-0.3
C=C(O)Nc1ccc2c(c1)NC(=CC)N2,CCc1nc2ccc(NC(C)=O)cc2[nH]1,-191.8,-190.9
C=C(O)Nc1ccc2nc(CC)[nH]c2c1,CCc1nc2ccc(NC(C)=O)cc2[nH]1,-104.9,-107.2
C=C(O)Nc1ccc2[nH]c(CC)nc2c1,CCc1nc2ccc(NC(C)=O)cc2[nH]1,-106.0,-108.7
CCc1nc2ccc(N=C(C)O)cc2[nH]1,CCc1nc2ccc(NC(C)=O)cc2[nH]1,-44.9,-47.7